# Reaction enthalpies from bond strengths (computed, gas phase, 298.15 K, bond dissociation enthalpies in kJ/mol, machine-learned potential, ±3 kJ/mol)

CC(=O)Nc1cncc(C(C)(C)C)c1 + bromine (BrBr) → CC(=O)Nc1cncc(Br)c1 + CC(C)(C)Br
Broken: C-C in CC(=O)Nc1cncc(C(C)(C)C)c1 415.7, Br-Br in bromine (BrBr) 192.5
Formed: C-Br in CC(=O)Nc1cncc(Br)c1 341.0, C-Br in CC(C)(C)Br 297.3
ΔH = 608.2 - 638.3 = -30.1 kJ/mol

CC(=O)Nc1cncc(C(C)=O)c1 + hydrogen chloride (Cl) → CC(=O)c1cncc(Cl)c1 + acetamide (CC(N)=O)
Broken: C-N in CC(=O)Nc1cncc(C(C)=O)c1 459.6, Cl-H in hydrogen chloride (Cl) 431.1
Formed: C-Cl in CC(=O)c1cncc(Cl)c1 402.2, N-H in acetamide (CC(N)=O) 466.9
ΔH = 890.7 - 869.1 = 21.6 kJ/mol